# Reaction energies (calculated, gas phase, 298.15 K, ±2 to 4 kJ/mol)

reaction: type; reaction enthalpy (kJ/mol); Gibbs energy of reaction (kJ/mol); log10 K
O=CN1CCC(C2CC2)C1 + OO (hydrogen peroxide) -> O=C(O)N1CCC(C2CC2)C1 + O (water): oxidation of the C(=O)-H group with hydrogen peroxide; -350; -344; 60.3
CNc1ncc(C)[nH]1 + O[N+](=O)[O-] (nitric acid) -> CNc1nc([N+](=O)[O-])c(C)[nH]1 + O (water): nitration of the aromatic ring with nitric acid; -129; -124; 21.7
CC(=O)NCSCC(F)(F)F + O (water) -> CC(=O)O (acetic acid) + NCSCC(F)(F)F: hydrolysis of the C(=O)-N bond; 22; 15; -2.7
CCc1cc(N)cc(Br)c1 + Cl (hydrogen chloride) -> CCc1cc(N)cc(Cl)c1 + Br (hydrogen bromide): exchange of bromine for chlorine; 5; 5; -0.8
C1CCC2NCSCC23CCCC3C1 + ClCl (chlorine) -> ClC1CCCC2CCCC23CSCNC13 + Cl (hydrogen chloride): chlorination of a saturated carbon; -117; -114; 19.9
O=C1CCCN1Br + ClCl (chlorine) -> O=C1C(Cl)CCN1Br + Cl (hydrogen chloride): chlorination of a saturated carbon; -111; -109; 19.1
C#CCCC(O)(C#N)OC(C)=O + C (methane) -> C#CCC (ethylacetylene) + CC(=O)OC(C)(O)C#N: exchange of groups with methane; 9; 0; -0.1
CC(=O)C(CCC(=O)O)CS(C)(=O)=O + ClCl (chlorine) -> CC(=O)C(CC(Cl)C(=O)O)CS(C)(=O)=O + Cl (hydrogen chloride): chlorination of a saturated carbon; -107; -106; 18.6
CC(=O)OCC(=N)OCc1ccc([N+](=O)[O-])cc1 + ClCl (chlorine) -> CC(=O)OCC(=N)OCc1ccc([N+](=O)[O-])c(Cl)c1 + Cl (hydrogen chloride): chlorination of the aromatic ring; -93; -89; 15.7
C#Cc1cnns1 + [H][H] (hydrogen) -> C=Cc1cnns1: hydrogenation of the C#C bond to C=C; -180; -144; 25.2
C#Cc1ncccc1C(=O)O + [H][H] (hydrogen) -> C=Cc1ncccc1C(=O)O: hydrogenation of the C#C bond to C=C; -189; -152; 26.6
CC(Br)C1CO1 + Cl (hydrogen chloride) -> CC(Cl)C1CO1 + Br (hydrogen bromide): exchange of bromine for chlorine; 9; 9; -1.5